# Computed conformers (gas phase, atoms numbered as in the SMILES, hydrogens last, ±0.4 kJ/mol)

## C[S@](=O)[C@@H](CN)CF

conformer: shape | energy above the lowest (kJ/mol)
- 1: C1-S2-C4-C5 143°; S2-C4-C5-N6 58°; C4-C5-N6-H15 160°; S2-C4-C7-F8 62° | 0.0
- 2: C1-S2-C4-C5 149°; S2-C4-C5-N6 -83°; C4-C5-N6-H15 -176°; S2-C4-C7-F8 60°; hydrogen bond N6-H···O3 2.14 Å | 1.1
- 3: C1-S2-C4-C5 97°; S2-C4-C5-N6 -61°; C4-C5-N6-H15 -161°; S2-C4-C7-F8 69°; hydrogen bond N6-H···O3 2.25 Å | 2.7
- 4: C1-S2-C4-C5 165°; S2-C4-C5-N6 -168°; C4-C5-N6-H15 74°; S2-C4-C7-F8 76° | 5.0
- 5: C1-S2-C4-C5 -82°; S2-C4-C5-N6 62°; C4-C5-N6-H15 69°; S2-C4-C7-F8 -85° | 5.8

## C[S@](=O)[C@@H](CN)COc1ccccc1

- 1: C1-S2-C4-C5 140°; S2-C4-C5-N6 59°; C4-C5-N6-H21 160°; S2-C4-C7-O8 64°; C4-C7-O8-C9 -179° | 0.0
- 2: C1-S2-C4-C5 141°; S2-C4-C5-N6 -80°; C4-C5-N6-H21 -173°; S2-C4-C7-O8 60°; C4-C7-O8-C9 -177°; hydrogen bond N6-H···O3 2.13 Å | 1.3
- 3: C1-S2-C4-C5 -70°; S2-C4-C5-N6 -174°; C4-C5-N6-H21 -78°; S2-C4-C7-O8 -90°; C4-C7-O8-C9 177° | 5.7
- 4: C1-S2-C4-C5 143°; S2-C4-C5-N6 55°; C4-C5-N6-H21 53°; S2-C4-C7-O8 63°; C4-C7-O8-C9 -178° | 6.6
- 5: C1-S2-C4-C5 60°; S2-C4-C5-N6 -94°; C4-C5-N6-H21 -73°; S2-C4-C7-O8 168°; C4-C7-O8-C9 177° | 8.0

## C[S@](=O)[C@H](CN)CS

- 1: C1-S2-C4-C5 -60°; S2-C4-C5-N6 -33°; C4-C5-N6-H15 176°; S2-C4-C7-S8 70°; C4-C7-S8-H19 -72° | 0.0
- 2: C1-S2-C4-C5 -78°; S2-C4-C5-N6 -72°; C4-C5-N6-H15 -174°; S2-C4-C7-S8 -178°; C4-C7-S8-H19 -76° | 0.1
- 3: C1-S2-C4-C5 -86°; S2-C4-C5-N6 177°; C4-C5-N6-H15 67°; S2-C4-C7-S8 62°; C4-C7-S8-H19 -78° | 2.2
- 4: C1-S2-C4-C5 -177°; S2-C4-C5-N6 173°; C4-C5-N6-H15 167°; S2-C4-C7-S8 -101°; C4-C7-S8-H19 -73° | 3.8
- 5: C1-S2-C4-C5 -138°; S2-C4-C5-N6 175°; C4-C5-N6-H15 -162°; S2-C4-C7-S8 -68°; C4-C7-S8-H19 76° | 4.3

## C[S@](=O)[C@@H](CN)CS

- 1: C1-S2-C4-C5 76°; S2-C4-C5-N6 79°; C4-C5-N6-H15 174°; S2-C4-C7-S8 179°; C4-C7-S8-H19 75°; hydrogen bond N6-H···O3 2.19 Å | 0.0
- 2: C1-S2-C4-C5 156°; S2-C4-C5-N6 69°; C4-C5-N6-H15 167°; S2-C4-C7-S8 179°; C4-C7-S8-H19 77° | 5.1
- 3: C1-S2-C4-C5 101°; S2-C4-C5-N6 -64°; C4-C5-N6-H15 83°; S2-C4-C7-S8 69°; C4-C7-S8-H19 71°; hydrogen bond N6-H···O3 2.23 Å | 5.4
- 4: C1-S2-C4-C5 62°; S2-C4-C5-N6 -97°; C4-C5-N6-H15 172°; S2-C4-C7-S8 170°; C4-C7-S8-H19 -70° | 8.9
- 5: C1-S2-C4-C5 153°; S2-C4-C5-N6 -84°; C4-C5-N6-H15 -177°; S2-C4-C7-S8 -71°; C4-C7-S8-H19 63°; hydrogen bond N6-H···O3 2.18 Å | 9.1

## C[S@](=O)[C@H](CN)CS(C)(=O)=O

- 1: C1-S2-C4-C5 -164°; S2-C4-C5-N6 -170°; C4-C5-N6-H18 -177°; S2-C4-C7-S8 -123°; C4-C7-S8-C9 -171° | 0.0
- 2: C1-S2-C4-C5 -85°; S2-C4-C5-N6 -77°; C4-C5-N6-H18 154°; S2-C4-C7-S8 -174°; C4-C7-S8-C9 167°; hydrogen bond N6-H···O11 2.28 Å | 0.8
- 3: C1-S2-C4-C5 -159°; S2-C4-C5-N6 65°; C4-C5-N6-H18 -76°; S2-C4-C7-S8 -129°; C4-C7-S8-C9 -179° | 2.8
- 4: C1-S2-C4-C5 -161°; S2-C4-C5-N6 66°; C4-C5-N6-H18 61°; S2-C4-C7-S8 -128°; C4-C7-S8-C9 -179° | 2.9
- 5: C1-S2-C4-C5 -97°; S2-C4-C5-N6 65°; C4-C5-N6-H18 77°; S2-C4-C7-S8 -159°; C4-C7-S8-C9 167° | 3.6

## C[S@](=O)[C@@H](CN)CS(C)(=O)=O

- 1: C1-S2-C4-C5 -71°; S2-C4-C5-N6 94°; C4-C5-N6-H18 83°; S2-C4-C7-S8 162°; C4-C7-S8-C9 -68° | 0.0
- 2: C1-S2-C4-C5 150°; S2-C4-C5-N6 59°; C4-C5-N6-H18 159°; S2-C4-C7-S8 142°; C4-C7-S8-C9 176° | 0.7
- 3: C1-S2-C4-C5 78°; S2-C4-C5-N6 75°; C4-C5-N6-H18 -75°; S2-C4-C7-S8 148°; C4-C7-S8-C9 177°; hydrogen bond N6-H···O3 2.20 Å | 3.3
- 4: C1-S2-C4-C5 -52°; S2-C4-C5-N6 -44°; C4-C5-N6-H18 -180°; S2-C4-C7-S8 161°; C4-C7-S8-C9 -161° | 4.2
- 5: C1-S2-C4-C5 -59°; S2-C4-C5-N6 -165°; C4-C5-N6-H18 -62°; S2-C4-C7-S8 120°; C4-C7-S8-C9 -75° | 5.8